Conformers, calculated (gas phase, atoms numbered as in the SMILES, hydrogens last, ±0.004 eV)

O/N=C\[C@H]1C[C@H](COc2cccnn2)N1:

conformer: shape | relative energy (eV)
1: H16-O1-N2-C3 179°; N2-C3-C4-C5 75°; C5-C6-C7-O8 -47°; C6-C7-O8-C9 -180°; C7-O8-C9-C10 -179° | 0.000
2: H16-O1-N2-C3 178°; N2-C3-C4-C5 79°; C5-C6-C7-O8 -176°; C6-C7-O8-C9 -180°; C7-O8-C9-C10 -179° | 0.051
3: H16-O1-N2-C3 179°; N2-C3-C4-C5 79°; C5-C6-C7-O8 -174°; C6-C7-O8-C9 -80°; C7-O8-C9-C10 -180° | 0.058
4: H16-O1-N2-C3 -179°; N2-C3-C4-C5 -161°; C5-C6-C7-O8 -175°; C6-C7-O8-C9 178°; C7-O8-C9-C10 -177° | 0.066
5: H16-O1-N2-C3 -178°; N2-C3-C4-C5 -164°; C5-C6-C7-O8 -172°; C6-C7-O8-C9 -81°; C7-O8-C9-C10 180° | 0.070

O/N=C/[C@H]1C[C@H](Cc2ccccn2)C[C@H](O)NO1:

1: H19-O1-N2-C3 180°; N2-C3-C4-C5 17°; C5-C6-C7-C8 -65°; C6-C7-C8-C9 -96°; C14-C15-O16-H34 -60° | 0.000
2: H19-O1-N2-C3 178°; N2-C3-C4-C5 -106°; C5-C6-C7-C8 -57°; C6-C7-C8-C9 -90°; C14-C15-O16-H34 -52° | 0.124
3: H19-O1-N2-C3 -179°; N2-C3-C4-C5 119°; C5-C6-C7-C8 68°; C6-C7-C8-C9 81°; C14-C15-O16-H34 -176° | 0.215
4: H19-O1-N2-C3 -178°; N2-C3-C4-C5 14°; C5-C6-C7-C8 175°; C6-C7-C8-C9 -76°; C14-C15-O16-H34 -176° | 0.227
5: H19-O1-N2-C3 -179°; N2-C3-C4-C5 115°; C5-C6-C7-C8 177°; C6-C7-C8-C9 -72°; C14-C15-O16-H34 -176° | 0.258

O/N=C/[C@H]1C[C@H](Cc2ccccn2)C[C@@H](O)NO1:

1: H19-O1-N2-C3 178°; N2-C3-C4-C5 9°; C5-C6-C7-C8 67°; C6-C7-C8-C9 79°; C14-C15-O16-H34 78°; hydrogen bond O16-H···O18 2.15 Å | 0.000
2: H19-O1-N2-C3 178°; N2-C3-C4-C5 12°; C5-C6-C7-C8 174°; C6-C7-C8-C9 112°; C14-C15-O16-H34 72° | 0.052
3: H19-O1-N2-C3 -180°; N2-C3-C4-C5 -104°; C5-C6-C7-C8 63°; C6-C7-C8-C9 -119°; C14-C15-O16-H34 77°; hydrogen bond O16-H···O18 2.12 Å | 0.084
4: H19-O1-N2-C3 -179°; N2-C3-C4-C5 9°; C5-C6-C7-C8 -59°; C6-C7-C8-C9 -91°; C14-C15-O16-H34 77° | 0.085
5: H19-O1-N2-C3 179°; N2-C3-C4-C5 -101°; C5-C6-C7-C8 -58°; C6-C7-C8-C9 96°; C14-C15-O16-H34 78°; hydrogen bond O16-H···O18 2.11 Å | 0.155

O/N=C/[C@H]1C[C@@H](Cc2ccccn2)C[C@H](O)NO1:

1: H19-O1-N2-C3 180°; N2-C3-C4-C5 19°; C5-C6-C7-C8 -173°; C6-C7-C8-C9 -121°; C14-C15-O16-H34 -48° | 0.000
2: H19-O1-N2-C3 -179°; N2-C3-C4-C5 118°; C5-C6-C7-C8 -68°; C6-C7-C8-C9 -76°; C14-C15-O16-H34 -54° | 0.044
3: H19-O1-N2-C3 180°; N2-C3-C4-C5 7°; C5-C6-C7-C8 -174°; C6-C7-C8-C9 -128°; C14-C15-O16-H34 -60° | 0.103
4: H19-O1-N2-C3 180°; N2-C3-C4-C5 15°; C5-C6-C7-C8 -64°; C6-C7-C8-C9 119°; C14-C15-O16-H34 -173° | 0.181

O/N=C/[C@H]1C[C@H](Cl)C[C@H]1C(F)(F)F:

1: H14-O1-N2-C3 -180°; N2-C3-C4-C5 118°; C8-C9-C10-F11 63° | 0.000
2: H14-O1-N2-C3 -178°; N2-C3-C4-C5 -11°; C8-C9-C10-F11 -68° | 0.027
3: H14-O1-N2-C3 -179°; N2-C3-C4-C5 -11°; C8-C9-C10-F11 174° | 0.035
4: H14-O1-N2-C3 -179°; N2-C3-C4-C5 121°; C8-C9-C10-F11 -64° | 0.096

O/N=C/[C@H]1C[C@H](Cl)C[C@@H]1C(F)(F)F:

1: H14-O1-N2-C3 179°; N2-C3-C4-C5 -109°; C8-C9-C10-F11 -62° | 0.000
2: H14-O1-N2-C3 177°; N2-C3-C4-C5 -106°; C8-C9-C10-F11 -57° | 0.031
3: H14-O1-N2-C3 -179°; N2-C3-C4-C5 116°; C8-C9-C10-F11 61° | 0.036
4: H14-O1-N2-C3 -179°; N2-C3-C4-C5 121°; C8-C9-C10-F11 -61° | 0.062